## Geometry (computed, isolated molecules, Å, at the energy minimum)

### NCc1ccc(-c2ccccc2)[nH]1, C11H12N2

Rotational constants (GHz): 2.029, 0.426, 0.358

25
NCc1ccc(-c2ccccc2)[nH]1
H 0.979 3.870 0.106
H 3.329 2.151 0.260
H -2.410 -1.432 -1.268
H 0.730 -1.160 1.634
C -1.907 -1.815 -0.391
H 0.786 0.976 1.002
H 3.037 3.513 1.101
C -2.395 -2.945 0.249
C 0.313 1.655 -2.058
C -0.161 -1.639 1.250
C -0.781 -1.144 0.098
C 0.860 1.965 -0.834
C -0.412 0.444 -1.904
C -1.774 -3.425 1.400
C 1.646 3.137 -0.356
H 0.422 2.235 -2.959
C -0.278 0.039 -0.591
H 2.107 3.622 -1.221
H -3.269 -3.446 -0.143
N 0.499 0.979 0.039
H -0.162 -3.132 2.785
H -2.159 -4.301 1.902
H -0.938 -0.093 -2.674
C -0.657 -2.765 1.897
N 2.594 2.710 0.676

### NCc1ccc(Br)[nH]1, C5H7BrN2

Rotational constants (GHz): 3.440, 0.672, 0.572

15
NCc1ccc(Br)[nH]1
N -0.288 -0.838 0.629
H -2.095 1.434 -0.458
C 1.757 -0.378 1.382
H -0.089 1.446 -1.809
N -1.955 0.642 -1.073
Br 0.213 -2.304 2.978
C 0.623 -1.112 1.607
H 2.187 1.079 -0.264
H -2.511 0.806 -1.900
C 0.242 0.087 -0.232
C 1.507 0.390 0.208
H -0.463 -0.223 -2.214
H 2.645 -0.389 1.987
C -0.538 0.526 -1.424
H -1.236 -1.167 0.583

### NCc1ccc([N+](=O)[O-])[nH]1, C5H7N3O2

Rotational constants (GHz): 2.917, 0.863, 0.677

17
NCc1ccc([N+](=O)[O-])[nH]1
H -0.893 1.941 1.496
H -2.564 -0.413 -0.420
C 0.486 -1.544 -0.110
H 1.496 0.242 0.396
N 0.504 2.532 0.088
C -0.732 1.826 0.422
C -0.586 0.376 0.098
O 1.444 -3.580 -0.373
O 2.704 -1.886 0.167
N 0.628 -0.225 0.191
H 0.589 2.640 -0.915
H -1.625 2.207 -0.079
C -1.513 -0.585 -0.268
H -1.226 -2.776 -0.672
N 1.619 -2.398 -0.107
H 0.501 3.459 0.488
C -0.831 -1.815 -0.399

### Nc1ccc(-c2ccc(-c3ccccc3)[nH]2)cc1, C16H14N2

Rotational constants (GHz): 1.396, 0.166, 0.150

32
Nc1ccc(-c2ccc(-c3ccccc3)[nH]2)cc1
C 2.969 1.852 2.227
H 1.276 -0.450 3.236
H 4.450 2.626 -1.251
C -3.965 -1.896 -0.709
C -0.646 -0.671 0.561
C 4.614 2.971 0.861
C -3.795 -1.842 -2.095
H 0.341 0.727 -0.664
H -4.910 -2.230 -0.301
C -0.392 -1.033 1.869
H 2.541 1.653 3.199
H 5.472 3.622 0.774
N -4.846 -2.172 -2.954
C 2.383 1.283 1.091
C 2.937 1.574 -0.161
H -3.108 -1.535 1.213
C 1.227 0.405 1.222
H -0.606 -0.706 -2.161
C 0.782 -0.357 2.283
H -2.423 -1.342 -3.668
C -2.946 -1.507 0.144
C 4.037 2.415 -0.274
H -0.967 -1.737 2.446
N 0.356 0.186 0.181
H -4.552 -2.448 -3.876
C -2.575 -1.389 -2.598
C -1.716 -1.060 -0.350
C -1.554 -1.013 -1.737
H -5.500 -2.833 -2.569
H 4.515 3.111 3.002
H 2.526 1.117 -1.052
C 4.076 2.681 2.113

### Nc1ccc(-c2ccc(B(O)O)[nH]2)cc1, C10H11BN2O2

Rotational constants (GHz): 1.907, 0.249, 0.223

26
Nc1ccc(-c2ccc(B(O)O)[nH]2)cc1
H 0.787 2.435 1.263
C 1.153 1.696 -1.944
H -2.866 -3.677 2.817
C -1.465 -2.275 2.383
C -0.264 -0.298 0.767
C 0.829 1.995 0.282
H 1.750 3.578 -0.978
C -0.582 -1.342 2.932
B 1.500 1.754 -3.441
O 1.197 0.659 -4.201
C 0.009 -0.375 2.135
C -1.739 -2.209 1.017
N -2.007 -3.291 3.172
H 0.705 0.325 2.577
C -1.151 -1.231 0.226
H 0.373 -0.257 -1.917
N 0.557 0.582 -1.395
H 1.452 0.778 -5.118
H 2.267 3.548 -3.454
C 1.323 2.591 -0.898
H -2.089 -3.058 4.148
H -1.413 -1.184 -0.823
O 2.089 2.824 -4.054
C 0.358 0.736 -0.057
H -0.348 -1.387 3.988
H -2.424 -2.919 0.573

### Nc1ccc(-c2ccc(C(=O)O)[nH]2)cc1, C11H10N2O2

Rotational constants (GHz): 2.037, 0.256, 0.230

25
Nc1ccc(-c2ccc(C(=O)O)[nH]2)cc1
C 0.118 0.573 -0.716
O -2.101 2.096 -4.405
C 0.925 1.427 -1.458
C -1.059 1.259 -2.491
C 1.623 -0.364 2.597
C 1.347 0.318 1.423
C -2.245 1.309 -3.321
C -0.275 -1.341 0.834
N 1.174 -2.196 4.121
H 1.866 1.242 1.212
C 0.183 1.858 -2.576
C -0.009 -2.025 2.011
H 0.939 -3.174 4.121
C 0.946 -1.546 2.909
H 1.945 1.678 -1.226
H -1.894 -0.010 -1.052
H -0.539 -2.942 2.232
C 0.392 -0.155 0.519
N -1.075 0.483 -1.363
O -3.269 0.708 -3.078
H 2.085 -2.035 4.516
H 2.357 0.029 3.288
H -0.996 -1.758 0.143
H -2.942 2.049 -4.875
H 0.504 2.516 -3.364